# Calculated acidities (isolated molecules, 298.15 K, ±0.5 kcal/mol)

## C#CCOC(=O)C(O)F

ion formed: atom, deprotonation enthalpy (kcal/mol)
- C#CCOC(=O)C([O-])F: O, 342.3
- [C-]#CCOC(=O)C(O)F: C, 360.4
- C#CCOC(=O)[C-](O)F: C, 373.7

## CN(C)C1(CN)CCC1

- CN(C)C1(C[NH-])CCC1: N, 392.3

## NC1CCC(Br)C1

- [NH-]C1CCC(Br)C1: N, 385.5

## CCCC(=O)CC(C)=O

- CCCC(=O)[CH-]C(C)=O: C, 340.7
- CC[CH-]C(=O)CC(C)=O: C, 356.6
- [CH2-]C(=O)CC(=O)CCC: C, 358.3